**Enthalpies of isomers (calculated, gas phase, 298.15 K, ±0.2 kcal/mol)**

**C4H4F2N2O3**

isomer: enthalpy above the lowest of these (kcal/mol)
O=C1N[C@H](C(F)F)[C@H]1[N+](=O)[O-]: 0.0
O=C1N[C@H](C(F)F)[C@@H]1[N+](=O)[O-]: 1.0

**C12H20ClN3O2**

CCO[C@]1(Cl)CCN(C#CC=O)CC[C@H]1NCN: 0.0
CCO[C@]1(Cl)CCN(C#CC=O)CC[C@@H]1NCN: 1.5